# Torsional energies (computed, isolated molecules, the rest relaxed at each angle, atoms numbered as in the SMILES, hydrogens last, ±0.4 kJ/mol)

## N=CC[SiH3]

N1-C2-C3-Si4 angle (degrees): energy (kJ/mol)
- 0: 0
- 60: 5
- 120: 1
- 180: 15
- 240: 1
- 300: 5

## CSc1cccnc1

C1-S2-C3-C4 angle (degrees): energy (kJ/mol)
- 0: 0
- 60: 3
- 120: 3
- 180: 0
- 240: 3
- 300: 3

## COC(=O)[C@@H]1CN1

C1-O2-C3-O4 angle (degrees): energy (kJ/mol)
- 0: 0
- 60: 39
- 120: 51
- 180: 31
- 240: 49
- 300: 39